Relaxed molecules, calculated positions (Å). Atoms in the order of the SMILES, hydrogens last

CC[C@@H]1C=C[C@@H](c2ccc(C(F)(F)F)cc2)C=C1

atom  x (Å)   y (Å)   z (Å)
C1    -2.432  2.558   -2.778
C2    -0.977  2.521   -3.221
C3    -0.080  1.659   -2.312
C4    -0.508  0.224   -2.330
C5    -0.864  -0.469  -1.247
C6    -0.854  0.094   0.147
C7    0.000   -0.762  1.062
C8    1.366   -0.905  0.810
C9    2.161   -1.687  1.633
C10   1.593   -2.339  2.723
C11   2.457   -3.144  3.644
F12   2.969   -2.391  4.631
F13   1.779   -4.137  4.231
F14   3.495   -3.695  3.004
C15   0.237   -2.206  2.990
C16   -0.553  -1.419  2.158
C17   -0.387  1.523   0.170
C18   -0.033  2.206   -0.918
H19   -2.524  2.967   -1.772
H20   -3.026  3.174   -3.450
H21   -2.862  1.557   -2.767
H22   -0.909  2.131   -4.239
H23   -0.570  3.534   -3.246
H24   0.931   1.717   -2.734
H25   -0.540  -0.261  -3.299
H26   -1.167  -1.504  -1.345
H27   -1.875  0.056   0.544
H28   1.800   -0.400  -0.043
H29   3.217   -1.797  1.429
H30   -0.202  -2.716  3.835
H31   -1.610  -1.318  2.362
H32   -0.329  1.994   1.144
H33   0.297   3.234   -0.812

Double bonds: C4=C5, C17=C18
Aromatic bonds: C7:C8, C7:C16, C8:C9, C9:C10, C10:C15, C15:C16

O=C[C@H]1C=CCC1

atom  x (Å)   y (Å)   z (Å)
O1    -0.138  1.525   -2.334
C2    -0.184  0.349   -2.073
C3    -0.477  -0.227  -0.710
C4    0.663   -1.092  -0.220
C5    0.978   -0.815  1.045
C6    0.097   0.254   1.630
C7    -0.644  0.820   0.402
H8    0.000   -0.404  -2.863
H9    -1.371  -0.849  -0.840
H10   1.130   -1.850  -0.832
H11   1.746   -1.323  1.609
H12   0.663   1.018   2.160
H13   -0.595  -0.186  2.353
H14   -1.689  1.037   0.606
H15   -0.177  1.745   0.069

Double bonds: O1=C2, C4=C5

FC/C=C\c1ccco1

atom  x (Å)   y (Å)   z (Å)
F1    -1.356  -1.660  3.059
C2    -1.008  -0.916  1.939
C3    0.217   -1.518  1.328
C4    0.864   -1.081  0.238
C5    0.519   0.058   -0.575
C6    1.104   0.583   -1.690
C7    0.322   1.716   -2.067
C8    -0.679  1.798   -1.157
O9    -0.579  0.799   -0.240
H10   -1.855  -0.932  1.254
H11   -0.843  0.111   2.261
H12   0.591   -2.394  1.842
H13   1.742   -1.618  -0.094
H14   1.985   0.201   -2.175
H15   0.480   2.379   -2.898
H16   -1.504  2.474   -1.025

Double bond: C3=C4
Aromatic bonds: C5:C6, C5:O9, C6:C7, C7:C8, C8:O9

CC#CCC(=S)C(C)(C)C

atom  x (Å)   y (Å)   z (Å)
C1    -2.334  -1.515  2.681
C2    -1.318  -1.623  1.639
C3    -0.480  -1.699  0.775
C4    0.513   -1.786  -0.297
C5    0.374   -0.662  -1.312
S6    -0.081  -1.023  -2.829
C7    0.633   0.772   -0.849
C8    1.514   0.821   0.402
C9    1.311   1.586   -1.953
C10   -0.730  1.410   -0.536
H11   -1.918  -1.769  3.654
H12   -2.723  -0.500  2.733
H13   -3.166  -2.187  2.479
H14   0.405   -2.732  -0.822
H15   1.515   -1.753  0.138
H16   1.055   0.309   1.247
H17   2.495   0.382   0.214
H18   1.667   1.862   0.685
H19   1.473   2.604   -1.597
H20   0.697   1.621   -2.849
H21   2.277   1.156   -2.217
H22   -0.576  2.439   -0.208
H23   -1.354  1.417   -1.428
H24   -1.248  0.866   0.251

Double bond: C5=S6
Triple bond: C2#C3